Calculated positions (Å), relaxed molecules. Atoms in the order of the SMILES, hydrogens last

## O=C(CF)Cc1ccccc1

{"atoms": ["O", "C", "C", "F", "C", "C", "C", "C", "C", "C", "C", "H", "H", "H", "H", "H", "H", "H", "H", "H"],
 "positions": [[-0.63, 0.153, 3.015], [0.212, -0.141, 2.198], [1.488, 0.678, 2.142], [2.493, 0.016, 1.461], [0.019, -1.227, 1.165], [-0.282, -0.583, -0.169], [-1.544, -0.036, -0.398], [-1.833, 0.591, -1.604], [-0.86, 0.68, -2.594], [0.402, 0.143, -2.37], [0.692, -0.484, -1.162], [1.281, 1.614, 1.623], [1.824, 0.885, 3.155], [-0.817, -1.84, 1.495], [0.917, -1.838, 1.093], [-2.299, -0.1, 0.375], [-2.817, 1.008, -1.77], [-1.084, 1.166, -3.534], [1.162, 0.208, -3.135], [1.676, -0.894, -0.986]]}

Bonds of each atom but hydrogen, with their lengths:
O1: C2 1.209
C2: O1 1.209, C3 1.517, C5 1.511
C3: C2 1.517, F4 1.383, H12 1.090, H13 1.087
F4: C3 1.383
C5: C2 1.511, C6 1.512, H14 1.088, H15 1.089
C6: C5 1.512, C7 1.394, C11 1.394
C7: C6 1.394, C8 1.390, H16 1.082
C8: C7 1.390, C9 1.391, H17 1.082
C9: C8 1.391, C10 1.390, H18 1.082
C10: C9 1.390, C11 1.392, H19 1.080
C11: C6 1.394, C10 1.392, H20 1.080

Double bond: O1=C2
Aromatic bonds: C6:C7, C6:C11, C7:C8, C8:C9, C9:C10, C10:C11

## C#CC(=C)C=C

{"atoms": ["C", "C", "C", "C", "C", "C", "H", "H", "H", "H", "H", "H"],
 "positions": [[-2.046, 0.73, 1.134], [-1.122, 0.111, 0.664], [-0.012, -0.594, 0.092], [0.086, -1.929, 0.224], [1.001, 0.177, -0.633], [0.969, 1.501, -0.801], [-2.864, 1.258, 1.555], [-0.661, -2.495, 0.758], [0.923, -2.46, -0.207], [1.818, -0.405, -1.044], [1.749, 2.01, -1.348], [0.161, 2.095, -0.396]]}

Bonds of each atom but hydrogen, with their lengths:
C1: C2 1.207, H7 1.061
C2: C1 1.207, C3 1.434
C3: C2 1.434, C4 1.345, C5 1.465
C4: C3 1.345, H8 1.079, H9 1.081
C5: C3 1.465, C6 1.335, H10 1.084
C6: C5 1.335, H11 1.080, H12 1.082

Double bonds: C3=C4, C5=C6
Triple bond: C1#C2

## O=C[C@H]1C(=O)N[C@H]1[N+](=O)[O-]

{"atoms": ["O", "C", "C", "C", "O", "N", "C", "N", "O", "O", "H", "H", "H", "H"],
 "positions": [[-0.27, -2.422, -0.334], [-0.224, -1.468, -1.065], [0.542, -0.216, -0.722], [-0.079, 1.155, -1.062], [-0.547, 1.669, -2.031], [0.152, 1.586, 0.231], [0.566, 0.31, 0.734], [-0.496, -0.346, 1.594], [-0.107, -0.929, 2.588], [-1.651, -0.233, 1.222], [-0.711, -1.46, -2.052], [1.546, -0.299, -1.139], [-0.203, 2.39, 0.725], [1.48, 0.263, 1.312]]}

Bonds of each atom but hydrogen, with their lengths:
O1: C2 1.203
C2: O1 1.203, C3 1.507, H11 1.101
C3: C2 1.507, C4 1.543, C7 1.548, H12 1.090
C4: C3 1.543, O5 1.193, N6 1.382
O5: C4 1.193
N6: C4 1.382, C7 1.433, H13 1.008
C7: C3 1.548, N6 1.433, N8 1.516, H14 1.082
N8: C7 1.516, O9 1.216, O10 1.219
O9: N8 1.216
O10: N8 1.219

Double bonds: O1=C2, C4=O5, N8=O9

## C=C(C)Cc1cccc([SiH3])c1

{"atoms": ["C", "C", "C", "C", "C", "C", "C", "C", "C", "Si", "C", "H", "H", "H", "H", "H", "H", "H", "H", "H", "H", "H", "H", "H", "H"],
 "positions": [[-3.216, 0.492, -1.66], [-1.894, 0.62, -1.534], [-0.935, 0.135, -2.58], [-1.277, 1.263, -0.319], [-0.378, 0.317, 0.441], [-0.893, -0.867, 0.971], [-0.071, -1.75, 1.659], [1.281, -1.462, 1.822], [1.826, -0.287, 1.3], [3.641, 0.09, 1.482], [0.975, 0.59, 0.613], [-3.654, 0.033, -2.536], [-3.89, 0.852, -0.894], [-0.256, -0.611, -2.163], [-1.46, -0.304, -3.424], [-0.317, 0.959, -2.944], [-2.068, 1.63, 0.337], [-0.686, 2.129, -0.632], [-1.943, -1.096, 0.835], [-0.483, -2.662, 2.068], [1.912, -2.158, 2.361], [4.216, -0.787, 2.52], [4.362, -0.142, 0.213], [3.836, 1.503, 1.862], [1.372, 1.513, 0.203]]}

Bonds of each atom but hydrogen, with their lengths:
C1: C2 1.334, H12 1.082, H13 1.082
C2: C1 1.334, C3 1.500, C4 1.507
C3: C2 1.500, H14 1.092, H15 1.087, H16 1.092
C4: C2 1.507, C5 1.510, H17 1.091, H18 1.094
C5: C4 1.510, C6 1.396, C11 1.391
C6: C5 1.396, C7 1.389, H19 1.083
C7: C6 1.389, C8 1.392, H20 1.081
C8: C7 1.392, C9 1.396, H21 1.083
C9: C8 1.396, Si10 1.863, C11 1.402
Si10: C9 1.863, H22 1.476, H23 1.478, H24 1.476
C11: C5 1.391, C9 1.402, H25 1.085

Double bond: C1=C2
Aromatic bonds: C5:C6, C5:C11, C6:C7, C7:C8, C8:C9, C9:C11